# Bonds broken and formed (calculated, gas phase, 298.15 K, bond dissociation enthalpies in kJ/mol, ±1.8 kJ/mol)

BCCC + chlorine (ClCl) -> BCCl + chloroethane (CCCl): ΔH -98 kJ/mol
  broken: C-C in BCCC 332, Cl-Cl in chlorine (ClCl) 242
  formed: C-Cl in BCCl 318, C-Cl in chloroethane (CCCl) 354